## Calculated conformers (isolated molecules, atoms numbered as in the SMILES, hydrogens last, ±0.004 eV)

### CC(=O)CC(=O)c1cccc(C)c1

conformer: shape | energy above the lowest (eV)
1: C1-C2-C4-C5 -74°; C2-C4-C5-O6 94°; C4-C5-C7-C8 -170° | 0.000
2: C1-C2-C4-C5 76°; C2-C4-C5-O6 -92°; C4-C5-C7-C8 -12° | 0.001
3: C1-C2-C4-C5 74°; C2-C4-C5-O6 -94°; C4-C5-C7-C8 -9° | 0.001
4: C1-C2-C4-C5 75°; C2-C4-C5-O6 -93°; C4-C5-C7-C8 -9° | 0.003
5: C1-C2-C4-C5 -58°; C2-C4-C5-O6 101°; C4-C5-C7-C8 5° | 0.011

### C=C[C@@H](C)C[N+](=O)[O-]

1: C1-C2-C3-C4 126°; C2-C3-C5-N6 60°; C3-C5-N6-O7 61° | 0.000
2: C1-C2-C3-C4 122°; C2-C3-C5-N6 -179°; C3-C5-N6-O7 -64° | 0.004
3: C1-C2-C3-C4 -2°; C2-C3-C5-N6 173°; C3-C5-N6-O7 115° | 0.009
4: C1-C2-C3-C4 -123°; C2-C3-C5-N6 177°; C3-C5-N6-O7 -63° | 0.026
5: C1-C2-C3-C4 -117°; C2-C3-C5-N6 66°; C3-C5-N6-O7 -133° | 0.033

17
C=C[C@@H](C)C[N+](=O)[O-] conformer 1, 0.000 eV
C 0.121 1.184 1.929
C 0.453 0.936 0.665
C -0.407 0.166 -0.291
C -0.661 0.953 -1.575
C 0.254 -1.159 -0.656
N 0.468 -1.986 0.568
O -0.530 -2.313 1.192
O 1.615 -2.268 0.872
H 0.778 1.735 2.586
H -0.818 0.835 2.338
H 1.407 1.285 0.279
H -1.356 -0.062 0.194
H -1.277 0.383 -2.270
H -1.171 1.887 -1.349
H 0.279 1.195 -2.073
H 1.234 -1.021 -1.103
H -0.387 -1.749 -1.308

17
C=C[C@@H](C)C[N+](=O)[O-] conformer 2, 0.004 eV
C -0.505 1.346 2.175
C -0.821 0.788 1.009
C 0.082 -0.130 0.238
C -0.584 -1.482 -0.000
C 0.437 0.552 -1.081
N 1.322 -0.333 -1.894
O 2.425 -0.582 -1.433
O 0.883 -0.769 -2.947
H -1.196 1.992 2.696
H 0.455 1.163 2.641
H -1.794 0.984 0.567
H 1.007 -0.270 0.799
H -0.832 -1.948 0.951
H 0.071 -2.158 -0.550
H -1.506 -1.363 -0.572
H -0.441 0.744 -1.690
H 0.999 1.466 -0.909

17
C=C[C@@H](C)C[N+](=O)[O-] conformer 3, 0.009 eV
C -1.844 -0.885 -1.404
C -1.458 -0.570 -0.169
C -0.040 -0.367 0.285
C 1.004 -0.608 -0.794
C 0.065 1.049 0.845
N 1.408 1.258 1.464
O 2.154 2.075 0.948
O 1.678 0.573 2.439
H -1.135 -1.032 -2.206
H -2.890 -1.014 -1.640
H -2.215 -0.439 0.598
H 0.146 -1.046 1.121
H 0.880 0.089 -1.622
H 2.009 -0.478 -0.393
H 0.929 -1.622 -1.183
H -0.657 1.213 1.642
H -0.035 1.802 0.070

17
C=C[C@@H](C)C[N+](=O)[O-] conformer 4, 0.026 eV
C 1.653 -0.441 -1.678
C 1.554 -0.037 -0.412
C 0.321 -0.048 0.445
C 0.016 1.360 0.957
C -0.866 -0.635 -0.299
N -2.049 -0.691 0.611
O -1.956 -1.410 1.594
O -3.020 -0.008 0.326
H 0.814 -0.843 -2.230
H 2.594 -0.379 -2.204
H 2.436 0.362 0.077
H 0.515 -0.692 1.306
H -0.225 2.024 0.127
H -0.823 1.356 1.651
H 0.881 1.767 1.478
H -0.678 -1.661 -0.605
H -1.167 -0.026 -1.145

### C=C(C)C(=O)/C=C/[C@@H](O)Br

1: C1-C2-C4-O5 170°; C2-C4-C6-C7 170°; C6-C7-C8-O9 -3°; C7-C8-O9-H19 -179° | 0.000
2: C1-C2-C4-O5 170°; C2-C4-C6-C7 172°; C6-C7-C8-O9 134°; C7-C8-O9-H19 179° | 0.049
3: C1-C2-C4-O5 151°; C2-C4-C6-C7 -32°; C6-C7-C8-O9 133°; C7-C8-O9-H19 -180° | 0.060
4: C1-C2-C4-O5 147°; C2-C4-C6-C7 -31°; C6-C7-C8-O9 -4°; C7-C8-O9-H19 -179° | 0.074
5: C1-C2-C4-O5 -5°; C2-C4-C6-C7 173°; C6-C7-C8-O9 -3°; C7-C8-O9-H19 -179° | 0.083

19
C=C(C)C(=O)/C=C/[C@@H](O)Br conformer 1, 0.000 eV
C -1.413 -0.228 1.918
C -0.678 0.842 1.593
C -0.650 2.088 2.422
C 0.135 0.888 0.344
O 0.638 1.941 -0.007
C 0.323 -0.353 -0.458
C 0.866 -0.278 -1.674
C 1.108 -1.462 -2.530
O 0.761 -2.628 -1.886
Br 0.030 -1.225 -4.194
H -1.451 -1.116 1.305
H -2.021 -0.226 2.812
H 0.368 2.321 2.731
H -1.274 1.973 3.305
H -1.002 2.939 1.842
H 0.031 -1.310 -0.056
H 1.157 0.682 -2.079
H 2.122 -1.479 -2.923
H 0.949 -3.369 -2.466

19
C=C(C)C(=O)/C=C/[C@@H](O)Br conformer 2, 0.049 eV
C 0.672 -2.175 -1.068
C 1.461 -1.206 -0.589
C 2.956 -1.287 -0.630
C 0.910 0.013 0.067
O 1.665 0.778 0.641
C -0.552 0.292 0.015
C -1.065 1.292 0.735
C -2.503 1.639 0.712
O -2.953 1.817 2.004
Br -2.699 3.332 -0.325
H -0.405 -2.129 -1.018
H 1.101 -3.062 -1.514
H 3.372 -0.422 -1.144
H 3.278 -2.194 -1.135
H 3.363 -1.273 0.380
H -1.190 -0.305 -0.621
H -0.427 1.893 1.371
H -3.102 0.936 0.139
H -3.882 2.061 1.980

19
C=C(C)C(=O)/C=C/[C@@H](O)Br conformer 3, 0.060 eV
C -0.183 1.762 -0.928
C -0.802 1.525 0.234
C -2.053 2.231 0.657
C -0.200 0.623 1.258
O -0.441 0.794 2.441
C 0.693 -0.499 0.870
C 0.584 -1.201 -0.260
C 1.436 -2.378 -0.547
O 0.648 -3.415 -0.995
Br 2.739 -1.835 -1.962
H -0.588 2.479 -1.629
H 0.746 1.278 -1.192
H -1.875 2.793 1.571
H -2.844 1.514 0.878
H -2.395 2.907 -0.123
H 1.392 -0.799 1.642
H -0.145 -0.956 -1.021
H 2.082 -2.648 0.284
H 1.205 -4.177 -1.177

19
C=C(C)C(=O)/C=C/[C@@H](O)Br conformer 4, 0.074 eV
C -0.084 0.647 2.000
C -0.908 -0.265 1.472
C -2.293 -0.516 1.982
C -0.437 -1.197 0.403
O -0.894 -2.325 0.339
C 0.566 -0.775 -0.606
C 0.694 0.477 -1.051
C 1.602 0.852 -2.164
O 2.342 -0.223 -2.592
Br 0.462 1.568 -3.640
H 0.927 0.773 1.642
H -0.401 1.262 2.831
H -3.024 -0.388 1.183
H -2.534 0.165 2.794
H -2.383 -1.543 2.330
H 1.114 -1.582 -1.072
H 0.111 1.287 -0.636
H 2.212 1.720 -1.918
H 2.927 0.063 -3.298

### C=C(C)C(=O)/C=C\[C@@H](O)Br

1: C1-C2-C4-O5 165°; C2-C4-C6-C7 171°; C6-C7-C8-O9 -19°; C7-C8-O9-H19 41°; hydrogen bond O9-H···O5 1.67 Å | 0.000
2: C1-C2-C4-O5 -164°; C2-C4-C6-C7 -165°; C6-C7-C8-O9 -36°; C7-C8-O9-H19 42°; hydrogen bond O9-H···O5 1.66 Å | 0.008
3: C1-C2-C4-O5 -12°; C2-C4-C6-C7 178°; C6-C7-C8-O9 -23°; C7-C8-O9-H19 40°; hydrogen bond O9-H···O5 1.66 Å | 0.070
4: C1-C2-C4-O5 -167°; C2-C4-C6-C7 -162°; C6-C7-C8-O9 142°; C7-C8-O9-H19 -179° | 0.112

19
C=C(C)C(=O)/C=C\[C@@H](O)Br conformer 1, 0.000 eV
C -0.676 1.465 -2.009
C -1.145 1.006 -0.842
C -2.482 1.402 -0.295
C -0.330 0.123 0.037
O -0.696 -0.030 1.199
C 0.850 -0.562 -0.526
C 1.800 -1.258 0.124
C 2.039 -1.495 1.575
O 1.475 -0.687 2.492
Br 1.464 -3.436 1.798
H -1.266 2.145 -2.607
H 0.301 1.204 -2.388
H -3.001 2.053 -0.995
H -2.366 1.917 0.657
H -3.094 0.522 -0.103
H 0.927 -0.553 -1.603
H 2.541 -1.752 -0.494
H 3.101 -1.575 1.777
H 0.559 -0.489 2.205

19
C=C(C)C(=O)/C=C\[C@@H](O)Br conformer 2, 0.008 eV
C -2.066 -1.343 -0.618
C -1.030 -0.704 -1.176
C -0.925 -0.465 -2.650
C 0.058 -0.106 -0.354
O 0.808 0.702 -0.895
C 0.192 -0.500 1.063
C 0.905 0.115 2.022
C 1.797 1.314 1.965
O 2.559 1.510 0.870
Br 0.523 2.861 2.315
H -2.868 -1.724 -1.235
H -2.163 -1.481 0.447
H -0.906 0.603 -2.861
H -1.765 -0.917 -3.170
H 0.003 -0.879 -3.043
H -0.379 -1.362 1.372
H 0.817 -0.292 3.022
H 2.426 1.364 2.846
H 2.015 1.303 0.081

19
C=C(C)C(=O)/C=C\[C@@H](O)Br conformer 3, 0.070 eV
C -1.942 1.813 1.045
C -1.332 1.167 0.045
C -1.781 1.286 -1.383
C -0.162 0.303 0.399
O 0.340 0.381 1.516
C 0.315 -0.646 -0.627
C 1.363 -1.488 -0.565
C 2.416 -1.684 0.471
O 2.704 -0.690 1.331
Br 1.773 -3.371 1.416
H -2.792 2.452 0.857
H -1.594 1.699 2.061
H -2.547 2.052 -1.468
H -2.201 0.351 -1.754
H -0.954 1.557 -2.040
H -0.287 -0.708 -1.521
H 1.485 -2.164 -1.403
H 3.334 -2.044 0.020
H 1.861 -0.267 1.602

19
C=C(C)C(=O)/C=C\[C@@H](O)Br conformer 4, 0.112 eV
C 1.062 1.804 1.612
C 0.524 1.719 0.389
C 0.578 2.839 -0.602
C -0.116 0.464 -0.101
O -0.379 0.353 -1.289
C -0.426 -0.619 0.864
C -0.673 -1.891 0.525
C -0.651 -2.471 -0.839
O -0.102 -3.738 -0.754
Br -2.545 -2.578 -1.450
H 1.558 2.710 1.932
H 1.045 0.983 2.312
H 1.112 2.528 -1.498
H 1.072 3.707 -0.172
H -0.425 3.119 -0.920
H -0.469 -0.361 1.912
H -0.901 -2.613 1.299
H -0.193 -1.836 -1.586
H -0.071 -4.119 -1.635

### COC[C@@H](CCl)OC(C)=O

1: C1-O2-C3-C4 -177°; O2-C3-C4-C5 60°; C3-C4-C5-Cl6 61°; C3-C4-O7-C8 160°; C4-O7-C8-C9 179° | 0.000
2: C1-O2-C3-C4 179°; O2-C3-C4-C5 -51°; C3-C4-C5-Cl6 -64°; C3-C4-O7-C8 156°; C4-O7-C8-C9 -179° | 0.020
3: C1-O2-C3-C4 -180°; O2-C3-C4-C5 -52°; C3-C4-C5-Cl6 -66°; C3-C4-O7-C8 80°; C4-O7-C8-C9 -179° | 0.021
4: C1-O2-C3-C4 175°; O2-C3-C4-C5 61°; C3-C4-C5-Cl6 -175°; C3-C4-O7-C8 88°; C4-O7-C8-C9 176° | 0.029
5: C1-O2-C3-C4 177°; O2-C3-C4-C5 165°; C3-C4-C5-Cl6 57°; C3-C4-O7-C8 157°; C4-O7-C8-C9 -179° | 0.040

### C/N=C(/CNC(C)=O)SC

1: N2-C3-C4-N5 0°; C3-C4-N5-C6 -177°; C4-N5-C6-C7 179°; N2-C3-S9-C10 -179° | 0.000
2: N2-C3-C4-N5 86°; C3-C4-N5-C6 112°; C4-N5-C6-C7 -176°; N2-C3-S9-C10 169° | 0.070
3: N2-C3-C4-N5 89°; C3-C4-N5-C6 118°; C4-N5-C6-C7 -179°; N2-C3-S9-C10 168° | 0.071
4: N2-C3-C4-N5 46°; C3-C4-N5-C6 83°; C4-N5-C6-C7 -170°; N2-C3-S9-C10 -162° | 0.085